**Computed isomers of C14H12O2 (gas phase, 298.15 K, ±0.7 kcal/mol)**

isomer                        enthalpy above the lowest of these (kcal/mol)
COc1ccccc1C(=O)c1ccccc1       29.5
COC(=O)c1ccccc1-c1ccccc1      12.2
Cc1ccc(C(=O)Oc2ccccc2)cc1     9.8
CC(=O)Oc1ccccc1-c1ccccc1      8.6
O=C(O)c1ccccc1Cc1ccccc1       1.9
Cc1cccc(C(=O)O)c1-c1ccccc1    1.1
Cc1ccc(C(=O)O)c(-c2ccccc2)c1  0.0